Effects of one substituent, computed (gas phase, 298.15 K, machine-learned potential, ±0.5 kcal/mol):

Bond dissociation enthalpy:

| substituent | molecule | product | bond dissociation enthalpy (kcal/mol) |
| --- | --- | --- | --- |
| carboxy | CC(CC(=O)O)OC(=O)CS | C[CH]CC(=O)O + [O]C(=O)CS | 90.7 |
| fluoromethyl | CC(CCF)OC(=O)CS | C[CH]CCF + [O]C(=O)CS | 91.2 |
| ethyl | CCCC(C)OC(=O)CS | C[CH]CCC + [O]C(=O)CS | 91.5 |
| acetoxy | CC(=O)OCC(C)OC(=O)CS | C[CH]COC(C)=O + [O]C(=O)CS | 91.9 |
| 4-fluorophenyl | CC(Cc1ccc(F)cc1)OC(=O)CS | C[CH]Cc1ccc(F)cc1 + [O]C(=O)CS | 92.3 |

| substituent | molecule | product | bond dissociation enthalpy (kcal/mol) |
| --- | --- | --- | --- |
| tert-butyl | CC(C)(C)C(N)Cc1ccccc1 | CC(C)(C)C(N)[CH]c1ccccc1 + [H] | 88.6 |
| fluoromethyl | NC(CF)Cc1ccccc1 | NC([CH]c1ccccc1)CF + [H] | 89.3 |
| H | NCCc1ccccc1 | NC[CH]c1ccccc1 + [H] | 89.3 |
| allyl | C=CCC(N)Cc1ccccc1 | C=CCC(N)[CH]c1ccccc1 + [H] | 90.6 |
| cyano | N#CC(N)Cc1ccccc1 | N#CC(N)[CH]c1ccccc1 + [H] | 92.1 |

Proton affinity:

| substituent | molecule | product | proton affinity (kcal/mol) |
| --- | --- | --- | --- |
| nitro | O=C(CO)C(O)[N+](=O)[O-] | O=C(C[OH2+])C(O)[N+](=O)[O-] | 181.8 |
| trifluoromethyl | O=C(CO)C(O)C(F)(F)F | O=C(C[OH2+])C(O)C(F)(F)F | 182.6 |
| hydroxy | O=C(CO)C(O)O | O=C(C[OH2+])C(O)O | 186.0 |
| methoxycarbonyl | COC(=O)C(O)C(=O)CO | COC(=O)C(O)C(=O)C[OH2+] | 189.0 |
| benzyl | O=C(CO)C(O)Cc1ccccc1 | O=C(C[OH2+])C(O)Cc1ccccc1 | 196.4 |